Electron affinities of radicals, computed (isolated molecules, 298.15 K, from a machine-learned potential, ±2 kJ/mol)

radical	anion	electron affinity (kJ/mol)
[NH]N1CCC(CN)CC1=O	[NH-]N1CCC(CN)CC1=O	83
[NH]CC1CCN(Cc2ccccc2)C(=O)C1	[NH-]CC1CCN(Cc2ccccc2)C(=O)C1	107
[NH]CC1CCNC(=O)C1	[NH-]CC1CCNC(=O)C1	108
[NH]CC1CCN(N)C(=O)C1	[NH-]CC1CCN(N)C(=O)C1	113
[NH]CC1CCN(S)C(=O)C1	[NH-]CC1CCN(S)C(=O)C1	122
[NH]CN1CCC(C(=O)O)CC1=O	[NH-]CN1CCC(C(=O)O)CC1=O	145
NCC1[CH]C(=O)NCC1	NCC1[CH-]C(=O)NCC1	154
NCN1CCC(C2CC2)[CH]C1=O	NCN1CCC(C2CC2)[CH-]C1=O	156
NCC1[CH]C(=O)N(Cc2ccccc2)CC1	NCC1[CH-]C(=O)N(Cc2ccccc2)CC1	168
NCC1[CH]C(=O)N(N)CC1	NCC1[CH-]C(=O)N(N)CC1	170
NCN1CCC(C(=O)O)[CH]C1=O	NCN1CCC(C(=O)O)[CH-]C1=O	186
NCN1CC[C](C(=O)O)CC1=O	NCN1CC[C-](C(=O)O)CC1=O	197
NCC1CCN([S])C(=O)C1	NCC1CCN([S-])C(=O)C1	198
NCC1CC[N]C(=O)C1	NCC1CC[N-]C(=O)C1	248
NCN1CCC(C([O])=O)CC1=O	NCN1CCC(C(=O)[O-])CC1=O	380